Conformers of COCNc1cccc(SC)c1 (computed, gas phase, atoms numbered as in the SMILES, hydrogens last, ±0.4 kJ/mol):

{"conformer": "1", "shape": "C1-O2-C3-N4 -64°; O2-C3-N4-C5 -82°; C3-N4-C5-C6 -155°; C8-C9-S10-C11 -179°", "relative_energy_kj_per_mol": 0.0}
{"conformer": "2", "shape": "C1-O2-C3-N4 60°; O2-C3-N4-C5 59°; C3-N4-C5-C6 -172°; C8-C9-S10-C11 -179°", "relative_energy_kj_per_mol": 0.3}
{"conformer": "3", "shape": "C1-O2-C3-N4 -64°; O2-C3-N4-C5 -81°; C3-N4-C5-C6 21°; C8-C9-S10-C11 62°", "relative_energy_kj_per_mol": 5.4}
{"conformer": "4", "shape": "C1-O2-C3-N4 -64°; O2-C3-N4-C5 -81°; C3-N4-C5-C6 22°; C8-C9-S10-C11 -121°", "relative_energy_kj_per_mol": 6.5}
{"conformer": "5", "shape": "C1-O2-C3-N4 175°; O2-C3-N4-C5 -66°; C3-N4-C5-C6 168°; C8-C9-S10-C11 -62°", "relative_energy_kj_per_mol": 8.5}